Electron affinities of radicals, calculated (gas phase, 298.15 K, from a machine-learned potential, ±1.8 kJ/mol)

| radical | anion | electron affinity (kJ/mol) |
| --- | --- | --- |
| C=CC1[N]C1C=O | C=CC1[N-]C1C=O | 180.5 |
| C=CC1N[C]1C=O | C=CC1N[C-]1C=O | 171.6 |
| [CH2]C(=O)c1ccc2cccc(C(=O)O)c2c1 | [CH2-]C(=O)c1ccc2cccc(C(=O)O)c2c1 | 211.3 |
| CC(=O)c1ccc2cccc(C([O])=O)c2c1 | CC(=O)c1ccc2cccc(C(=O)[O-])c2c1 | 380.0 |
| [NH]c1ncns1 | [NH-]c1ncns1 | 260.0 |